Distorted molecules, computed positions (bohr) and forces (hartree/bohr, ±0.00018). Atoms in the order of the SMILES, hydrogens last

**CS[C@H](O)CC(=O)C[S@@](C)=O**

Energy above the relaxed shape: 0.1721 hartree

23
positions, forces
C 1.274 7.115 2.174 -0.0314 -0.0050 0.0649
S -1.526 5.029 1.938 0.0234 0.0092 -0.0288
C 0.419 2.220 1.497 -0.1523 -0.0435 0.1006
O 1.923 1.750 -0.216 0.1625 0.0176 -0.0386
C -1.541 -0.098 1.441 0.0695 0.0362 -0.0940
C -0.497 -2.776 1.339 -0.0378 0.1162 0.0254
O -1.643 -4.036 2.729 -0.0299 -0.1005 0.0517
C 1.500 -3.309 -0.301 0.0502 -0.1093 0.0551
S 0.809 -3.146 -3.377 0.0561 -0.0580 -0.0955
C -1.797 -5.092 -3.599 0.0007 -0.0459 0.0701
O 0.081 -0.737 -4.432 -0.0168 0.0552 0.0032
H 0.377 8.909 2.238 -0.0049 0.0224 -0.0048
H 1.728 6.874 4.407 0.0164 0.0013 -0.0619
H 2.548 7.118 0.551 0.0054 -0.0121 0.0143
H 1.148 2.050 3.326 0.0328 0.0011 0.0250
H 1.469 1.688 -1.849 -0.0378 -0.0012 -0.0758
H -2.460 0.268 -0.374 -0.0018 -0.0030 -0.0072
H -2.882 0.154 2.670 -0.0717 -0.0005 0.0789
H 3.073 -2.228 0.151 0.0272 0.0258 -0.0002
H 2.350 -5.565 0.381 -0.0296 0.0609 -0.0328
H -3.195 -4.146 -2.358 -0.0039 -0.0163 -0.0072
H -1.063 -7.087 -2.719 -0.0259 0.0479 -0.0210
H -2.494 -5.328 -5.450 -0.0004 0.0014 -0.0212

**N#CC/C=C/c1ccc(Cl)cc1**

Energy above the relaxed shape: 0.0652 hartree

20
positions, forces
N 2.300 -7.717 2.335 0.0070 0.0070 -0.0019
C 2.515 -6.639 0.439 -0.0158 -0.0393 0.0364
C 2.367 -5.564 -1.973 0.0556 0.0171 -0.0598
C 1.425 -2.919 -1.877 -0.0261 0.0222 0.0589
C 0.526 -1.798 0.341 0.0338 0.0062 -0.0697
C -0.372 0.957 0.474 -0.0064 -0.1211 0.0734
C -0.246 2.583 -1.438 0.0182 0.0505 -0.0596
C -1.169 5.017 -1.183 0.0056 -0.0180 -0.0036
C -2.446 5.650 1.067 0.0300 0.0413 -0.0979
Cl -3.575 8.578 1.214 -0.0171 0.0395 0.0075
C -2.683 4.056 2.846 0.0047 -0.1442 0.1104
C -1.623 1.354 2.746 -0.0144 0.1302 -0.0589
H 4.525 -5.508 -2.700 -0.0462 -0.0009 0.0103
H 1.344 -6.723 -3.414 0.0065 0.0053 0.0174
H 1.439 -1.899 -3.591 -0.0020 0.0084 -0.0175
H 0.824 -2.920 2.012 -0.0103 0.0048 0.0094
H 0.798 2.040 -3.178 -0.0106 0.0067 0.0143
H -0.875 6.387 -2.648 -0.0028 0.0038 -0.0029
H -3.586 4.513 4.596 -0.0067 0.0066 0.0054
H -1.717 0.158 4.274 -0.0032 -0.0260 0.0283

**O=C(CC1CC1)[C@H](O)[C@H]1CO1**

Energy above the relaxed shape: 0.0182 hartree

23
positions, forces
O -5.253 0.115 0.137 -0.1805 0.0192 0.0121
C -3.157 -0.103 -0.008 0.2169 -0.0255 -0.0106
C -1.456 -1.619 1.859 -0.0161 0.0051 -0.0019
C -0.084 0.116 3.670 -0.0018 -0.0006 -0.0028
C 2.496 1.100 2.996 -0.0003 0.0006 0.0007
C 2.204 -0.868 5.027 -0.0002 0.0010 -0.0002
C -1.606 1.208 -2.182 -0.0126 -0.0022 0.0030
O -3.331 2.606 -3.619 -0.0019 0.0031 -0.0035
C -0.294 -0.685 -3.871 -0.0030 0.0001 0.0039
C 2.046 -0.002 -5.152 0.0003 -0.0002 -0.0005
O 2.077 -1.621 -2.979 0.0004 -0.0002 -0.0002
H -2.758 -2.847 2.877 0.0017 -0.0024 0.0028
H -0.067 -2.773 0.863 -0.0027 0.0019 -0.0028
H -1.293 1.374 4.734 0.0002 0.0004 0.0007
H 3.281 0.490 1.214 0.0001 -0.0001 -0.0003
H 2.976 2.999 3.566 0.0000 -0.0004 0.0000
H 2.485 -0.303 6.965 0.0001 0.0001 0.0003
H 2.804 -2.765 4.584 0.0001 -0.0008 -0.0001
H -0.159 2.438 -1.359 -0.0016 -0.0012 0.0024
H -4.961 2.314 -2.837 0.0008 0.0017 -0.0024
H -1.511 -2.094 -4.727 0.0001 -0.0005 -0.0006
H 2.544 -0.923 -6.907 -0.0001 0.0002 0.0000
H 2.828 1.862 -4.843 0.0002 0.0004 0.0000

**CCC(=O)N(C)Cc1ccc(C#N)cc1**

Energy above the relaxed shape: 0.2147 hartree

29
positions, forces
C 1.179 7.780 -0.888 0.0207 0.0665 -0.0334
C 2.262 5.199 -1.457 -0.0372 -0.0006 -0.0718
C -0.009 3.124 -1.926 -0.0644 0.2665 0.1186
O -2.207 3.977 -1.253 0.0502 -0.0376 -0.0315
N 0.614 1.057 -2.573 0.0622 -0.1949 -0.0312
C 3.254 0.115 -2.508 -0.0212 0.0338 -0.1567
C -1.271 -0.842 -2.724 -0.0877 -0.0226 0.0411
C -1.612 -2.798 -0.300 -0.0453 0.2403 0.0033
C -0.681 -4.976 -0.334 0.0377 -0.1377 0.0560
C -0.918 -6.388 2.140 0.0005 0.0519 -0.0296
C -1.915 -5.107 4.404 0.0195 0.0228 -0.1181
C -1.805 -6.508 6.498 -0.0144 -0.1026 0.1703
N -1.917 -7.774 8.440 0.0092 0.0625 -0.0961
C -2.760 -2.478 4.358 0.0359 -0.0138 -0.0843
C -2.500 -1.173 1.947 0.0234 -0.1871 0.0387
H 2.908 9.366 -0.709 -0.0426 -0.0441 -0.0064
H 0.218 7.886 0.892 -0.0088 -0.0022 0.0059
H -0.166 8.610 -2.521 0.0309 -0.0246 0.0401
H 3.598 4.648 -0.089 0.0152 -0.0120 0.0153
H 3.190 5.357 -3.422 -0.0041 -0.0037 0.0310
H 3.800 -1.036 -1.086 0.0099 -0.0322 0.0487
H 3.181 -0.988 -4.599 0.0135 0.0137 0.0604
H 4.562 1.687 -3.070 -0.0121 -0.0171 0.0205
H -3.278 0.122 -3.051 0.0485 -0.0184 0.0080
H -1.027 -2.204 -4.098 0.0169 -0.0162 -0.0448
H 0.404 -5.753 -1.963 -0.0154 0.0016 0.0159
H 0.001 -8.198 1.866 -0.0082 -0.0059 0.0270
H -3.159 -1.628 6.098 -0.0105 0.0143 0.0194
H -2.866 0.611 1.718 -0.0223 0.0995 -0.0163

**C=C[C@H](Cl)CS(C)(=O)=O**

Energy above the relaxed shape: 0.0113 hartree

18
positions, forces
C 1.126 5.150 3.130 0.0200 0.0228 0.0050
C -0.426 3.252 2.771 -0.0041 -0.0224 -0.0351
C -0.345 1.681 0.334 -0.0152 -0.0042 0.0372
Cl -3.300 2.003 -1.281 -0.0021 0.0012 -0.0009
C 0.180 -1.077 0.935 -0.0102 -0.0071 0.0091
S 1.322 -2.910 -1.676 -0.0245 -0.0665 0.0566
C -1.358 -3.776 -3.390 -0.0166 0.0259 -0.0393
O 2.835 -1.339 -3.150 0.0345 0.0317 -0.0317
O 2.314 -5.246 -0.549 -0.0105 0.0341 -0.0168
H 1.054 6.242 4.859 -0.0002 -0.0007 -0.0003
H 2.572 5.747 1.766 -0.0092 -0.0063 0.0044
H -1.848 2.712 4.095 -0.0066 -0.0016 0.0089
H 1.064 2.350 -0.885 0.0190 0.0125 -0.0181
H 1.767 -1.221 2.252 -0.0001 0.0022 -0.0010
H -1.468 -2.015 1.863 0.0127 0.0051 -0.0106
H -2.774 -4.667 -2.203 0.0036 -0.0036 0.0000
H -0.672 -5.004 -4.959 -0.0057 0.0051 0.0154
H -2.219 -1.997 -4.315 0.0150 -0.0282 0.0173

**CC(=O)O/N=C/N**

Energy above the relaxed shape: 0.0178 hartree

13
positions, forces
C -2.837 0.924 2.876 0.0024 -0.0267 -0.0284
C -2.423 -1.751 1.823 -0.0311 -0.0208 0.0233
O -3.630 -3.628 2.437 0.0116 0.0306 -0.0020
O -0.636 -2.167 0.100 0.0187 0.0144 -0.0156
N 0.656 0.117 -0.639 0.0023 -0.0063 -0.0038
C 2.359 -0.485 -2.257 0.0041 -0.0119 0.0051
N 4.058 1.313 -3.086 0.0363 -0.1383 -0.0591
H -3.224 2.175 1.302 -0.0059 0.0019 -0.0006
H -1.132 1.612 3.668 0.0151 0.0046 0.0121
H -4.353 0.783 4.190 -0.0093 0.0025 0.0090
H 2.627 -2.504 -2.846 -0.0012 0.0232 0.0032
H 4.869 0.857 -4.865 -0.0170 0.0159 0.0390
H 3.673 2.962 -2.782 -0.0258 0.1109 0.0178